# Electron affinities of radicals (calculated, isolated molecules, 298.15 K, ±2 kJ/mol)

radical: anion; electron affinity (kJ/mol)
CC(C)C1(C)CCC[N]1: CC(C)C1(C)CCC[N-]1; 73.9